**Calculated bonds broken and formed (isolated molecules, 298.15 K, bond dissociation enthalpies in kJ/mol, ±1.9 kJ/mol)**

Oc1nccnn1 + water (O) -> hydrogen peroxide (OO) + c1cnncn1; broken O-C in Oc1nccnn1 496, O-H in water (O) 496; formed O-O in hydrogen peroxide (OO) 210, C-H in c1cnncn1 461; ΔH 992 - 671 = 321 kJ/mol